**Bond lengths and angles, calculated (isolated molecules, atoms numbered as in the SMILES, hydrogens last)**

NC(=O)N1C[C@H](C(F)(F)F)CC1=O

bond	length (Å)
N1-C2	1.345
C2=O3	1.212
C2-N4	1.415
N4-C5	1.459
C5-C6	1.533
C6-C7	1.504
C7-F8	1.337
C7-F9	1.338
C7-F10	1.337
C6-C11	1.526
C11-C12	1.513
C12=O13	1.214
C12-N4	1.377
N1-H14	1.002
N1-H15	1.008
C5-H16	1.084
C5-H17	1.090
C6-H18	1.089
C11-H19	1.085
C11-H20	1.091

angle	value (degrees)
N1-C2-O3	125.9
N1-C2-N4	114.7
O3-C2-N4	119.4
C2-N4-C5	118.4
C2-N4-C12	127.7
C5-N4-C12	113.5
N4-C5-C6	102.5
C5-C6-C7	112.5
C5-C6-C11	104.5
C7-C6-C11	113.6
C6-C7-F8	111.2
C6-C7-F9	112.2
C6-C7-F10	111.2
F8-C7-F9	107.2

NC(=O)N1C[C@H](Cl)CC1=O

bond	length (Å)
N1-C2	1.345
C2=O3	1.213
C2-N4	1.412
N4-C5	1.458
C5-C6	1.525
C6-Cl7	1.790
C6-C8	1.520
C8-C9	1.515
C9=O10	1.214
C9-N4	1.377
N1-H11	1.001
N1-H12	1.008
C5-H13	1.084
C5-H14	1.092
C6-H15	1.084
C8-H16	1.085
C8-H17	1.093

angle	value (degrees)
N1-C2-O3	125.8
N1-C2-N4	114.7
O3-C2-N4	119.5
C2-N4-C5	119.0
C2-N4-C9	127.9
C5-N4-C9	113.0
N4-C5-C6	102.9
C5-C6-Cl7	110.0
C5-C6-C8	103.7
Cl7-C6-C8	109.6
C6-C8-C9	103.8
C8-C9-O10	126.4
C8-C9-N4	107.1
O10-C9-N4	126.5

NC(=O)N1C[C@H](N)CC1=O

bond	length (Å)
N1-C2	1.346
C2=O3	1.214
C2-N4	1.409
N4-C5	1.458
C5-C6	1.530
C6-N7	1.458
C6-C8	1.524
C8-C9	1.513
C9=O10	1.216
C9-N4	1.376
N1-H11	1.001
N1-H12	1.009
C5-H13	1.091
C5-H14	1.087
C6-H15	1.093
N7-H16	1.011
N7-H17	1.011
C8-H18	1.092
C8-H19	1.087

angle	value (degrees)
N1-C2-O3	125.5
N1-C2-N4	114.8
O3-C2-N4	119.7
C2-N4-C5	119.3
C2-N4-C9	127.9
C5-N4-C9	112.9
N4-C5-C6	103.3
C5-C6-N7	108.7
C5-C6-C8	102.9
N7-C6-C8	108.3
C6-C8-C9	104.0
C8-C9-O10	126.5
C8-C9-N4	107.1
O10-C9-N4	126.4

NC(=O)N1C[C@H]([N+](=O)[O-])CC1=O

bond	length (Å)
N1-C2	1.343
C2=O3	1.213
C2-N4	1.413
N4-C5	1.455
C5-C6	1.533
C6-N7	1.503
N7=O8	1.219
N7-O9	1.221
C6-C10	1.516
C10-C11	1.514
C11=O12	1.212
C11-N4	1.377
N1-H13	1.008
N1-H14	1.001
C5-H15	1.089
C5-H16	1.087
C6-H17	1.083
C10-H18	1.085
C10-H19	1.091

angle	value (degrees)
N1-C2-O3	126.1
N1-C2-N4	114.7
O3-C2-N4	119.2
C2-N4-C5	118.3
C2-N4-C11	128.0
C5-N4-C11	113.7
N4-C5-C6	103.4
C5-C6-N7	107.7
C5-C6-C10	104.8
N7-C6-C10	110.6
C6-N7-O8	116.7
C6-N7-O9	117.5
O8-N7-O9	125.8
C6-C10-C11	104.7

N[C@H]1CC(=O)N(C(=O)O)C1

bond	length (Å)
N1-C2	1.457
C2-C3	1.526
C3-C4	1.508
C4=O5	1.220
C4-N6	1.371
N6-C7	1.408
C7=O8	1.199
C7-O9	1.323
N6-C10	1.457
C10-C2	1.532
N1-H11	1.011
N1-H12	1.011
C2-H13	1.092
C3-H14	1.091
C3-H15	1.087
O9-H16	0.985
C10-H17	1.090
C10-H18	1.087

angle	value (degrees)
N1-C2-C3	108.2
N1-C2-C10	108.5
C3-C2-C10	103.2
C2-C3-C4	103.7
C3-C4-O5	127.4
C3-C4-N6	107.5
O5-C4-N6	125.1
C4-N6-C7	126.1
C4-N6-C10	113.0
C7-N6-C10	120.9
N6-C7-O8	120.7
N6-C7-O9	114.6
O8-C7-O9	124.6
N6-C10-C2	103.1

N[C@H]1CC(=O)N(S)C1

bond	length (Å)
N1-C2	1.450
C2-C3	1.532
C3-C4	1.518
C4=O5	1.205
C4-N6	1.386
N6-S7	1.683
N6-C8	1.458
C8-C2	1.529
N1-H9	1.011
N1-H10	1.012
C2-H11	1.091
C3-H12	1.093
C3-H13	1.087
S7-H14	1.345
C8-H15	1.086
C8-H16	1.096

angle	value (degrees)
N1-C2-C3	118.6
N1-C2-C8	110.7
C3-C2-C8	102.9
C2-C3-C4	104.9
C3-C4-O5	127.7
C3-C4-N6	106.5
O5-C4-N6	125.8
C4-N6-S7	122.8
C4-N6-C8	113.0
S7-N6-C8	123.1
N6-C8-C2	103.0